Bond strengths of COP(=O)(OC)OC1CC(SC)CO1, calculated (gas phase, 298.15 K, some bonds left out, machine-learned potential, ±2 kJ/mol)

bond: radicals formed; bond dissociation enthalpy (kJ/mol)
C-O: methyl radical, [CH3] + COP([O])(=O)OC1CC(SC)CO1; 381.1
O-P: methoxy radical, C[O] + CO[P](=O)OC1CC(SC)CO1; 473.7
O-P: CO[P](=O)OC + CSC1COC([O])C1; 469.9
C-O: COP([O])(=O)OC + CSC1C[CH]OC1; 396.9
C-S: COP(=O)(OC)OC1C[CH]CO1 + C[S]; 294.1
C-S: COP(=O)(OC)OC1CC([S])CO1 + methyl radical, [CH3]; 311.9
C-H: [CH2]OP(=O)(OC)OC1CC(SC)CO1 + hydrogen atom, [H]; 419.4
C-H: COP(=O)(OC)OC1[CH]C(SC)CO1 + hydrogen atom, [H]; 412.4
C-H: COP(=O)(OC)OC1C[C](SC)CO1 + hydrogen atom, [H]; 383.1
C-H: [CH2]SC1COC(OP(=O)(OC)OC)C1 + hydrogen atom, [H]; 394.4
C-H: COP(=O)(OC)OC1CC(SC)[CH]O1 + hydrogen atom, [H]; 403.1